Geometry, calculated (gas phase, Å, at the energy minimum)

25
C8H13NO3
O 0.19 -1.27 0.39
H 2.39 1.38 -3.34
N 0.98 0.47 -2.10
H -0.88 -1.91 2.60
H 2.37 -0.39 -3.42
O 0.29 -0.30 4.15
C -0.34 0.25 -2.14
C -0.35 0.08 3.03
C 1.71 0.68 -0.86
H -2.38 0.38 1.23
C -1.37 -0.94 2.60
C 1.75 0.50 -3.32
H 1.07 0.54 -4.17
H 0.91 0.41 4.36
O -0.13 1.13 2.49
C -1.19 -0.08 -1.12
H -2.72 -1.32 0.97
H -2.15 -0.97 3.36
H 2.07 -0.25 -0.43
H -2.25 0.04 -1.33
H -0.77 0.41 -3.12
H 1.05 1.14 -0.13
C -0.85 -0.68 0.16
C -1.93 -0.61 1.23
H 2.54 1.35 -1.07
SMILES: CN(C)/C=C\C(=O)CCC(=O)O

26
C8H15NO2
C 2.40 1.39 1.75
H -0.87 -2.81 0.47
C -1.73 -2.65 -1.48
C -1.17 -0.04 -0.23
H 2.49 3.79 0.31
H 2.33 2.95 -1.24
C -1.81 -2.47 0.03
C 2.69 2.85 -0.22
C 0.86 1.26 -0.10
H 1.74 1.84 2.50
H -3.12 -0.77 0.16
H 3.76 2.68 -0.23
H -0.79 -2.25 -1.85
H -1.76 -3.71 -1.73
H 0.15 0.03 1.51
O -2.82 -2.04 -2.16
H 3.42 1.74 1.93
H 0.61 1.60 -1.09
N 2.01 1.73 0.41
H -2.60 -3.10 0.43
H -2.63 -1.09 -2.15
H -2.03 -0.93 1.54
H 2.38 0.30 1.88
O -1.42 0.32 -1.38
C -2.10 -1.02 0.45
C 0.00 0.39 0.50
SMILES: CN(C)/C=C/C(=O)CCCO

21
C6H10N2O3
C 2.21 2.04 1.09
N -2.08 -2.35 -0.96
C 0.52 0.83 -0.17
H 3.16 1.52 1.22
H 0.80 1.48 -0.99
O -1.32 -3.30 -0.89
C -1.89 -1.40 -2.08
O -0.66 0.50 -2.68
C -0.91 -0.26 -1.75
O -2.97 -2.09 -0.16
H 1.27 -0.71 2.05
H 1.25 0.76 3.04
C 0.83 0.28 2.16
H 2.07 2.72 1.93
H -0.68 -0.86 0.35
N 1.10 1.11 1.01
H -2.85 -0.97 -2.32
H -0.24 0.18 2.30
H 2.26 2.62 0.17
C -0.38 -0.16 -0.41
H -1.48 -1.96 -2.92
SMILES: CN(C)/C=C/C(=O)C[N+](=O)[O-]

21
C6H10N2O3
H -3.10 -0.90 1.83
H -2.85 -0.35 -0.93
C 2.63 -0.52 -0.99
H -0.52 1.17 1.94
H -2.52 0.66 2.44
H 3.40 -0.87 -0.32
C 0.80 0.39 0.51
C 1.25 -0.67 -0.34
H 1.56 1.08 0.86
C -2.77 0.10 1.54
H -1.60 -1.60 -0.67
C -0.44 0.53 1.07
H -1.15 -0.04 -1.35
O 2.44 1.35 -2.34
H 2.63 -1.08 -1.92
O 0.68 -1.75 -0.53
O 3.64 1.52 -0.54
N 2.94 0.89 -1.32
C -1.82 -0.54 -0.64
H -3.59 0.60 1.02
N -1.61 0.03 0.68
SMILES: CN(C)/C=C\C(=O)C[N+](=O)[O-]

23
C6H12BNO3
O -1.41 -1.28 2.11
C -1.11 -0.63 -2.46
C 0.75 1.27 0.84
C -0.11 -2.21 -0.99
H -1.39 0.41 -2.59
H -2.39 -1.16 -0.13
H 0.35 -2.36 -0.01
C -1.52 -0.49 -0.13
C -0.95 -0.53 1.28
O 2.34 3.15 0.39
B 1.90 2.24 1.29
H 0.41 1.32 -0.18
H -2.00 -1.26 -2.63
H 0.63 -2.45 -1.75
C 0.17 0.37 1.65
H 3.04 3.69 0.74
H -0.37 -0.88 -3.22
H -0.95 -2.92 -1.08
O 2.47 2.22 2.53
H 0.47 0.25 2.69
N -0.54 -0.83 -1.14
H 2.11 1.55 3.11
H -1.87 0.53 -0.32
SMILES: CN(C)CC(=O)/C=C/B(O)O

26
C9H15NO
C 1.39 -0.46 1.48
H -2.16 2.68 0.01
H -2.08 -2.23 0.44
H -1.50 -2.88 -1.10
C -0.68 2.84 -1.63
H 1.86 -1.62 -0.77
H 0.74 -2.54 -1.78
N -0.10 -1.76 -0.04
C -1.22 -2.68 -0.07
H -1.04 1.93 -2.10
H -0.99 -3.63 0.42
H 0.59 -2.37 1.87
C 0.18 1.32 0.24
C 0.04 2.67 -0.31
C 0.26 -1.47 1.34
H -0.31 3.59 -2.30
H -1.43 4.34 -0.18
H -0.62 -1.08 1.85
H -0.63 0.63 0.04
H 1.38 -3.26 -0.29
H 0.86 3.35 -0.12
C 1.03 -2.33 -0.75
C 1.26 0.89 0.91
H 2.10 1.54 1.10
O 2.39 -0.76 2.10
C -1.35 3.28 -0.37
SMILES: CN(C)CC(=O)/C=C/C1CC1